## Proton affinities (computed, isolated molecules, 298.15 K, ±0.02 eV)

### Nc1ccc(C(=O)O)o1

ion formed: atom | proton affinity (eV)
Nc1ccc(C(O)=[OH+])o1: O | 9.213
[NH3+]c1ccc(C(=O)O)o1: N | 8.516

### CC(=O)OC=CC(=O)O

CC(=O)OC=CC(O)=[OH+]: O | 8.687
CC(=[OH+])OC=CC(=O)O: O | 8.367